Conformers of CN(CF)[C@@]1(NN)C[C@@H]2S[C@H](C(=O)Nc3ccc[nH]3)C[C@H]2[C@@H](Br)N1, calculated (gas phase, atoms numbered as in the SMILES, hydrogens last, ±0.4 kJ/mol):

conformer	shape	energy above the lowest (kJ/mol)
1	C1-N2-C3-F4 58°; C1-N2-C5-N6 -71°; N2-C5-N6-N7 -79°; C5-N6-N7-H31 -136°; S10-C11-C12-O13 -99°; N2 on C5 axial; N6 on C5 equatorial; S10 on C9 equatorial; C20 on C21 equatorial; Br23 on C22 axial; hydrogen bond N19-H···O13 2.03 Å	0.00
2	C1-N2-C3-F4 62°; C1-N2-C5-N6 -63°; N2-C5-N6-N7 -78°; C5-N6-N7-H31 72°; S10-C11-C12-O13 -178°; N2 on C5 axial; N6 on C5 equatorial; S10 on C9 equatorial; C20 on C21 equatorial; Br23 on C22 axial	24.06